Calculated acidities (gas phase, 298.15 K, ±2 kJ/mol)

**COC(=O)C1CC(Cl)CCC1=O**

| ion formed | atom | deprotonation enthalpy (kJ/mol) |
| --- | --- | --- |
| COC(=O)[C-]1CC(Cl)CCC1=O | C | 1432.4 |
| COC(=O)C1CC(Cl)C[CH-]C1=O | C | 1486.8 |

**O=[N+]([O-])C1CCN(F)C1**

| ion formed | atom | deprotonation enthalpy (kJ/mol) |
| --- | --- | --- |
| O=[N+]([O-])[C-]1CCN(F)C1 | C | 1461.9 |

**ON=Cc1ccccn1**

| ion formed | atom | deprotonation enthalpy (kJ/mol) |
| --- | --- | --- |
| [O-]N=Cc1ccccn1 | O | 1465.2 |

**CC(=O)Nc1ccc2c(F)c[nH]c2c1**

| ion formed | atom | deprotonation enthalpy (kJ/mol) |
| --- | --- | --- |
| CC(=O)Nc1ccc2c(F)c[n-]c2c1 | N | 1420.6 |
| CC(=O)[N-]c1ccc2c(F)c[nH]c2c1 | N | 1451.0 |
| [CH2-]C(=O)Nc1ccc2c(F)c[nH]c2c1 | C | 1539.1 |

**CC(=O)Nc1coc(C(C)(C)C)n1**

| ion formed | atom | deprotonation enthalpy (kJ/mol) |
| --- | --- | --- |
| CC(=O)[N-]c1coc(C(C)(C)C)n1 | N | 1459.9 |
| [CH2-]C(=O)Nc1coc(C(C)(C)C)n1 | C | 1543.7 |

**CC(=O)OC(O)C(=O)OC[N+](=O)[O-]**

| ion formed | atom | deprotonation enthalpy (kJ/mol) |
| --- | --- | --- |
| CC(=O)OC(O)C(=O)O[CH-][N+](=O)[O-] | C | 1423.9 |
| [CH2-]C(=O)OC(O)C(=O)OC[N+](=O)[O-] | C | 1465.0 |
| CC(=O)O[C-](O)C(=O)OC[N+](=O)[O-] | C | 1481.5 |

**CC(=O)CC=CC(=O)CC1CC1**

| ion formed | atom | deprotonation enthalpy (kJ/mol) |
| --- | --- | --- |
| CC(=O)[CH-]C=CC(=O)CC1CC1 | C | 1397.5 |
| CC(=O)CC=CC(=O)[CH-]C1CC1 | C | 1469.9 |
| [CH2-]C(=O)CC=CC(=O)CC1CC1 | C | 1490.2 |

**CC(=O)c1cc(C2CC2)[nH]n1**

| ion formed | atom | deprotonation enthalpy (kJ/mol) |
| --- | --- | --- |
| CC(=O)c1cc(C2CC2)[n-]n1 | N | 1423.4 |
| [CH2-]C(=O)c1cc(C2CC2)[nH]n1 | C | 1544.5 |

**OCCC(Br)CCc1ccc(F)cc1**

| ion formed | atom | deprotonation enthalpy (kJ/mol) |
| --- | --- | --- |
| [O-]CCC(Br)CCc1ccc(F)cc1 | O | 1507.5 |

**CC(C)C1CCCC(c2ccccc2)N1**

| ion formed | atom | deprotonation enthalpy (kJ/mol) |
| --- | --- | --- |
| CC(C)C1CCCC(c2ccccc2)[N-]1 | N | 1587.1 |